Calculated conformers (isolated molecules, atoms numbered as in the SMILES, hydrogens last, ±0.1 kcal/mol)

**C#Cc1c(F)cc(CC[C@H]2CC[C@H](C(N)=O)[C@@H]3C[C@H]23)cc1C(N)=O**

conformer	shape	ΔE (kcal/mol)
1	C6-C7-C8-C9 -83°; C7-C8-C9-C10 -57°; C8-C9-C10-C11 173°; C12-C13-C14-N15 -116°; C13-C14-N15-H37 175°	0.00
2	C6-C7-C8-C9 -74°; C7-C8-C9-C10 -57°; C8-C9-C10-C11 -54°; C12-C13-C14-N15 158°; C13-C14-N15-H37 6°; hydrogen bond N15-H···O24 2.05 Å	0.44
3	C6-C7-C8-C9 -110°; C7-C8-C9-C10 60°; C8-C9-C10-C11 60°; C12-C13-C14-N15 -115°; C13-C14-N15-H37 6°	1.45
4	C6-C7-C8-C9 67°; C7-C8-C9-C10 59°; C8-C9-C10-C11 60°; C12-C13-C14-N15 -115°; C13-C14-N15-H37 175°	1.51
5	C6-C7-C8-C9 -101°; C7-C8-C9-C10 63°; C8-C9-C10-C11 155°; C12-C13-C14-N15 152°; C13-C14-N15-H37 9°	2.40

**C#Cc1c(N(N[C@H](/C=N/O)CO)[Si](C)(C)C)ccc2ccccc12**

conformer	shape	ΔE (kcal/mol)
1	C3-C4-N5-N6 -140°; C4-N5-N6-C7 93°; N5-N6-C7-C8 -169°; N6-C7-C8-N9 -119°; C8-N9-O10-H29 179°; hydrogen bond O12-H···N9 2.19 Å	0.00
2	C3-C4-N5-N6 -49°; C4-N5-N6-C7 -64°; N5-N6-C7-C8 -68°; N6-C7-C8-N9 -135°; C8-N9-O10-H29 -179°; hydrogen bond O12-H···N9 2.13 Å	0.60
3	C3-C4-N5-N6 -48°; C4-N5-N6-C7 -72°; N5-N6-C7-C8 62°; N6-C7-C8-N9 -124°; C8-N9-O10-H29 -179°; hydrogen bond O12-H···N9 2.18 Å	0.74
4	C3-C4-N5-N6 -53°; C4-N5-N6-C7 -66°; N5-N6-C7-C8 -67°; N6-C7-C8-N9 -129°; C8-N9-O10-H29 -179°	1.82
5	C3-C4-N5-N6 -141°; C4-N5-N6-C7 114°; N5-N6-C7-C8 -65°; N6-C7-C8-N9 -132°; C8-N9-O10-H29 -179°; hydrogen bond O12-H···N9 2.14 Å	2.74

**C#Cc1c(N(N[C@H](/C=N\O)CO)[Si](C)(C)C)ccc2ccccc12**

conformer	shape	ΔE (kcal/mol)
1	C3-C4-N5-N6 -54°; C4-N5-N6-C7 -62°; N5-N6-C7-C8 -64°; N6-C7-C8-N9 160°; C8-N9-O10-H29 -177°	0.00
2	C3-C4-N5-N6 -51°; C4-N5-N6-C7 -117°; N5-N6-C7-C8 -168°; N6-C7-C8-N9 73°; C8-N9-O10-H29 178°	0.96
3	C3-C4-N5-N6 -52°; C4-N5-N6-C7 -115°; N5-N6-C7-C8 -174°; N6-C7-C8-N9 82°; C8-N9-O10-H29 178°	1.43
4	C3-C4-N5-N6 -138°; C4-N5-N6-C7 101°; N5-N6-C7-C8 45°; N6-C7-C8-N9 136°; C8-N9-O10-H29 -180°	1.87
5	C3-C4-N5-N6 -130°; C4-N5-N6-C7 76°; N5-N6-C7-C8 62°; N6-C7-C8-N9 150°; C8-N9-O10-H29 -178°; hydrogen bond O12-H···O10 1.97 Å	3.08

**C#Cc1c(N)ncc(CC(=O)c2nc[nH]n2)c1C=O**

conformer	shape	ΔE (kcal/mol)
1	C3-C4-N5-H21 -20°; C7-C8-C9-C10 -113°; C8-C9-C10-O11 11°; C9-C10-C12-N13 -3°; C8-C17-C18-O19 3°	0.00
2	C3-C4-N5-H21 21°; C7-C8-C9-C10 112°; C8-C9-C10-O11 -15°; C9-C10-C12-N13 -180°; C8-C17-C18-O19 -1°	0.09
3	C3-C4-N5-H21 165°; C7-C8-C9-C10 -65°; C8-C9-C10-O11 111°; C9-C10-C12-N13 -2°; C8-C17-C18-O19 37°	1.61
4	C3-C4-N5-H21 165°; C7-C8-C9-C10 -95°; C8-C9-C10-O11 -72°; C9-C10-C12-N13 -3°; C8-C17-C18-O19 37°	2.68

**C#Cc1c(N)nnn1C(C)=O**

conformer	shape	ΔE (kcal/mol)
1	C3-C4-N5-H13 -26°; N7-N8-C9-C10 1°	0.00
2	C3-C4-N5-H13 -27°; N7-N8-C9-C10 179°	4.82

**C#Cc1c(/N=C\[C@H]2CS[C@H]3CCC[C@H]23)cc(CCP(C)C)nc1C**

conformer	shape	ΔE (kcal/mol)
1	C3-C4-N5-C6 -83°; N5-C6-C7-C8 131°; C15-C16-C17-C18 -116°; C16-C17-C18-P19 64°; C17-C18-P19-C20 -88°	0.00
2	C3-C4-N5-C6 -81°; N5-C6-C7-C8 131°; C15-C16-C17-C18 -66°; C16-C17-C18-P19 -50°; C17-C18-P19-C20 -63°	1.11
3	C3-C4-N5-C6 -79°; N5-C6-C7-C8 136°; C15-C16-C17-C18 -5°; C16-C17-C18-P19 -175°; C17-C18-P19-C20 -175°	3.53
4	C3-C4-N5-C6 -80°; N5-C6-C7-C8 137°; C15-C16-C17-C18 -18°; C16-C17-C18-P19 -177°; C17-C18-P19-C20 74°	3.56
5	C3-C4-N5-C6 89°; N5-C6-C7-C8 104°; C15-C16-C17-C18 104°; C16-C17-C18-P19 176°; C17-C18-P19-C20 -54°	3.86